# Bonds broken and formed (calculated, isolated molecules, 298.15 K, bond dissociation enthalpies in kcal/mol, machine-learned potential, ±0.5 kcal/mol)

CCC1CCC(C)C1 + Cl (hydrogen chloride) → CC1CCC(CCCl)C1 + [H][H] (hydrogen): ΔH 14.8 kcal/mol
  broken: C-H in CCC1CCC(C)C1 101.2, Cl-H in Cl (hydrogen chloride) 103.0
  formed: C-Cl in CC1CCC(CCCl)C1 85.3, H-H in [H][H] (hydrogen) 104.1

CN(C)C1CCCC1 (dimethylaminocyclopentane) + F (hydrogen fluoride) → CN(C)C1(F)CCCC1 + [H][H] (hydrogen): ΔH 8.6 kcal/mol
  broken: C-H in CN(C)C1CCCC1 (dimethylaminocyclopentane) 89.9, F-H in F (hydrogen fluoride) 136.3
  formed: C-F in CN(C)C1(F)CCCC1 113.5, H-H in [H][H] (hydrogen) 104.1